## Isomers (computed, gas phase, 298.15 K)

### C8H12O3 (±0.2 kcal/mol)

isomer	enthalpy above the lowest of these (kcal/mol)
C=C(C)C/C(O)=C\CC(=O)O	2.5
C=C(C)C/C(O)=C/CC(=O)O	0.0

### C12H11F3 (±0.2 kcal/mol)

isomer	enthalpy above the lowest of these (kcal/mol)
C=C(/C=C\C)c1ccc(C(F)(F)F)cc1	1.9
C=C(/C=C/C)c1ccc(C(F)(F)F)cc1	0.0

### C10H14ClN3S (±0.7 kcal/mol)

isomer	enthalpy above the lowest of these (kcal/mol)
Clc1nn[nH]c1C[C@H]1CC[C@@H]2SCC[C@H]12	8.4
Clc1cnc(SC[C@H]2CCCNC2)cn1	1.2
Cc1ncc(CS[C@H]2CCNC2)nc1Cl	0.0

### C17H27NO2S (±0.9 kcal/mol)

isomer	enthalpy above the lowest of these (kcal/mol)
C=C[C@H]1C[C@H](CCO)SC[C@H]1[C@H](O)[C@@H](CC#N)CC1CC1	5.5
C/C=C/[C@H]1CCC[C@]1(C#N)C[C@@H](C[C@H]1C[C@H]1C)S(C)(=O)=O	0.0